## Enthalpies of isomers, calculated (gas phase, 298.15 K)

### C6H8N2O2 (±0.5 kcal/mol)

isomer	enthalpy above the lowest of these (kcal/mol)
CNC(=O)Nc1ccco1	0.0
C#CNC(=O)NCC(C)=O	26.7
C=C[C@H](N)C(=O)OCC#N	19.6

### C10H12O2 (±0.2 kcal/mol)

isomer	enthalpy above the lowest of these (kcal/mol)
OC/C(O)=C\Cc1ccccc1	2.4
OC/C(O)=C/Cc1ccccc1	0.0

### C15H18F2N4S (±0.3 kcal/mol)

isomer	enthalpy above the lowest of these (kcal/mol)
C[C@H]1CCc2nc(N)ncc2[C@H]1[C@@H](CC(F)F)c1cncs1	0.0
C[C@H]1CCc2nc(N)ncc2[C@@H]1[C@@H](CC(F)F)c1cncs1	0.7
C[C@H]1CCc2nc(N)ncc2[C@@H]1[C@H](CC(F)F)c1cncs1	0.4
C[C@H]1CCc2nc(N)ncc2[C@H]1[C@H](CC(F)F)c1cncs1	3.4

### C5H12BO4P (±0.5 kcal/mol)

isomer	enthalpy above the lowest of these (kcal/mol)
CP(C)CC(=O)OCB(O)O	0.0
CP(C)[C@H](O)C(=O)CB(O)O	4.1